**Effects of one substituent (calculated, gas phase, 298.15 K, machine-learned potential, ±2 kJ/mol)**

Bond dissociation enthalpy:

| substituent | molecule | product | bond dissociation enthalpy (kJ/mol) |
| --- | --- | --- | --- |
| acetamido | CCC(NC(C)=O)NC(=O)c1ccccc1 | CCC(NC(C)=O)NC(=O)c1c[c]ccc1 + [H] | 472 |
| dimethylamino | CCC(NC(=O)c1ccccc1)N(C)C | CCC(NC(=O)c1c[c]ccc1)N(C)C + [H] | 472 |
| isopropyl | CCC(NC(=O)c1ccccc1)C(C)C | CCC(NC(=O)c1c[c]ccc1)C(C)C + [H] | 470 |
| carboxy | CCC(NC(=O)c1ccccc1)C(=O)O | CCC(NC(=O)c1c[c]ccc1)C(=O)O + [H] | 472 |
| tert-butyl | CCC(NC(=O)c1ccccc1)C(C)(C)C | CCC(NC(=O)c1c[c]ccc1)C(C)(C)C + [H] | 472 |

| substituent | molecule | product | bond dissociation enthalpy (kJ/mol) |
| --- | --- | --- | --- |
| ethynyl | C#CCOCC(=O)OC | C#CCO[CH]C(=O)OC + [H] | 369 |
| 2-furyl | COC(=O)COCc1ccco1 | COC(=O)[CH]OCc1ccco1 + [H] | 372 |
| phenyl | COC(=O)COCc1ccccc1 | COC(=O)[CH]OCc1ccccc1 + [H] | 370 |
| cyano | COC(=O)COCC#N | COC(=O)[CH]OCC#N + [H] | 379 |
| formyl | COC(=O)COCC=O | COC(=O)[CH]OCC=O + [H] | 367 |

Deprotonation enthalpy:

| substituent | molecule | product | deprotonation enthalpy (kJ/mol) |
| --- | --- | --- | --- |
| methoxycarbonyl | COC(=O)c1nc(CN)c[nH]1 | COC(=O)c1nc(CN)c[n-]1 | 1421 |
| benzyl | NCc1c[nH]c(Cc2ccccc2)n1 | NCc1c[n-]c(Cc2ccccc2)n1 | 1440 |
| aminomethyl | NCc1c[nH]c(CN)n1 | NCc1c[n-]c(CN)n1 | 1445 |
| methyl | Cc1nc(CN)c[nH]1 | Cc1nc(CN)c[n-]1 | 1455 |
| H | NCc1c[nH]cn1 | NCc1c[n-]cn1 | 1450 |